**Conformers (computed, isolated molecules, atoms numbered as in the SMILES, hydrogens last, ±0.4 kJ/mol)**

C=C/C=C(\CC(C)=O)C(C)=O

conformer: shape | energy above the lowest (kJ/mol)
1: C1-C2-C3-C4 178°; C3-C4-C5-C6 77°; C4-C5-C6-C7 77°; C3-C4-C9-C10 3° | 0.00
2: C1-C2-C3-C4 -179°; C3-C4-C5-C6 -113°; C4-C5-C6-C7 -142°; C3-C4-C9-C10 -1° | 1.38
3: C1-C2-C3-C4 -178°; C3-C4-C5-C6 108°; C4-C5-C6-C7 -26°; C3-C4-C9-C10 8° | 8.23
4: C1-C2-C3-C4 46°; C3-C4-C5-C6 -106°; C4-C5-C6-C7 -137°; C3-C4-C9-C10 -4° | 9.31
5: C1-C2-C3-C4 -178°; C3-C4-C5-C6 99°; C4-C5-C6-C7 -77°; C3-C4-C9-C10 170° | 12.00

C=C/C=C(/CC(C)=O)C(N)=O

1: C1-C2-C3-C4 -179°; C3-C4-C5-C6 96°; C4-C5-C6-C7 -91°; C3-C4-C9-N10 -161°; C4-C9-N10-H21 18°; hydrogen bond N10-H···O8 1.97 Å | 0.00
2: C1-C2-C3-C4 178°; C3-C4-C5-C6 119°; C4-C5-C6-C7 172°; C3-C4-C9-N10 -46°; C4-C9-N10-H21 -168° | 4.00